Computed conformers (isolated molecules, atoms numbered as in the SMILES, hydrogens last, from a machine-learned potential, ±0.004 eV):

**C=C(C)C[C@H](C#N)C(=O)OC**

| conformer | shape | energy above the lowest (eV) |
| --- | --- | --- |
| 1 | C1-C2-C4-C5 -117°; C2-C4-C5-C6 175°; C4-C5-C8-O9 -111°; C5-C8-O10-C11 -177° | 0.000 |
| 2 | C1-C2-C4-C5 -108°; C2-C4-C5-C6 -179°; C4-C5-C8-O9 62°; C5-C8-O10-C11 177° | 0.014 |
| 3 | C1-C2-C4-C5 115°; C2-C4-C5-C6 -60°; C4-C5-C8-O9 -80°; C5-C8-O10-C11 -177° | 0.037 |
| 4 | C1-C2-C4-C5 116°; C2-C4-C5-C6 -59°; C4-C5-C8-O9 1°; C5-C8-O10-C11 -178° | 0.037 |
| 5 | C1-C2-C4-C5 -2°; C2-C4-C5-C6 -68°; C4-C5-C8-O9 3°; C5-C8-O10-C11 -179° | 0.044 |

**CC#C[C@H]1C(=O)OC[C@H]1C(C)=O**

| conformer | shape | energy above the lowest (eV) |
| --- | --- | --- |
| 1 | C8-C9-C10-C11 58° | 0.000 |
| 2 | C8-C9-C10-C11 17° | 0.048 |